Conformers, computed (gas phase, atoms numbered as in the SMILES, hydrogens last, ±0.4 kJ/mol):

COC(=O)N[C@@H](C)C(=O)O:

{"conformer": "1", "shape": "C1-O2-C3-O4 0°; O2-C3-N5-C6 175°; C3-N5-C6-C7 80°; N5-C6-C8-O9 -8°; C6-C8-O10-H19 179°", "relative_energy_kj_per_mol": 0.00}
{"conformer": "2", "shape": "C1-O2-C3-O4 3°; O2-C3-N5-C6 -172°; C3-N5-C6-C7 158°; N5-C6-C8-O9 -120°; C6-C8-O10-H19 -2°; hydrogen bond O10-H···O4 1.78 Å", "relative_energy_kj_per_mol": 2.41}
{"conformer": "3", "shape": "C1-O2-C3-O4 1°; O2-C3-N5-C6 165°; C3-N5-C6-C7 171°; N5-C6-C8-O9 -19°; C6-C8-O10-H19 179°", "relative_energy_kj_per_mol": 3.18}
{"conformer": "4", "shape": "C1-O2-C3-O4 0°; O2-C3-N5-C6 167°; C3-N5-C6-C7 174°; N5-C6-C8-O9 162°; C6-C8-O10-H19 -179°", "relative_energy_kj_per_mol": 7.76}
{"conformer": "5", "shape": "C1-O2-C3-O4 0°; O2-C3-N5-C6 -2°; C3-N5-C6-C7 80°; N5-C6-C8-O9 -11°; C6-C8-O10-H19 179°", "relative_energy_kj_per_mol": 7.97}

19
COC(=O)N[C@@H](C)C(=O)O conformer 1, 0.00 kJ/mol
C 1.150 0.916 -3.268
O 0.689 1.235 -1.954
C 0.355 0.159 -1.215
O 0.421 -0.987 -1.603
N -0.052 0.535 0.018
C -0.558 -0.447 0.944
C 0.560 -1.229 1.633
C -1.400 0.282 1.962
O -1.490 1.479 2.057
O -2.035 -0.571 2.781
H 0.366 0.425 -3.838
H 1.411 1.866 -3.719
H 2.017 0.264 -3.219
H -0.197 1.508 0.225
H -1.202 -1.150 0.414
H 1.164 -1.711 0.869
H 1.189 -0.554 2.211
H 0.146 -1.987 2.293
H -2.532 -0.032 3.409

19
COC(=O)N[C@@H](C)C(=O)O conformer 2, 2.41 kJ/mol
C -0.656 3.198 0.964
O -0.242 2.245 -0.024
C -0.339 0.971 0.366
O -0.798 0.617 1.442
N 0.135 0.124 -0.566
C -0.009 -1.321 -0.446
C 0.116 -1.956 -1.814
C 1.026 -1.901 0.530
O 1.845 -2.715 0.203
O 0.944 -1.444 1.781
H -0.038 3.109 1.854
H -0.520 4.167 0.500
H -1.697 3.040 1.229
H 0.541 0.511 -1.399
H -0.997 -1.514 -0.022
H 0.003 -3.033 -1.735
H 1.101 -1.761 -2.233
H -0.650 -1.563 -2.480
H 0.233 -0.776 1.849

19
COC(=O)N[C@@H](C)C(=O)O conformer 3, 3.18 kJ/mol
C -0.110 -1.899 2.932
O -0.772 -1.295 1.819
C 0.054 -0.939 0.822
O 1.250 -1.113 0.823
N -0.651 -0.390 -0.212
C 0.088 0.340 -1.210
C -0.813 0.674 -2.391
C 0.673 1.617 -0.631
O 0.302 2.155 0.377
O 1.648 2.108 -1.417
H 0.378 -2.821 2.628
H 0.632 -1.220 3.344
H -0.890 -2.101 3.657
H -1.555 -0.027 0.041
H 0.920 -0.280 -1.537
H -1.200 -0.243 -2.826
H -0.257 1.221 -3.149
H -1.652 1.291 -2.068
H 1.953 2.924 -1.001

19
COC(=O)N[C@@H](C)C(=O)O conformer 4, 7.76 kJ/mol
C -0.540 -3.360 -0.312
O 0.333 -2.245 -0.113
C -0.302 -1.119 0.259
O -1.495 -1.022 0.423
N 0.591 -0.107 0.452
C 0.088 1.238 0.581
C 1.225 2.186 0.936
C -0.618 1.758 -0.661
O -1.367 2.697 -0.655
O -0.271 1.098 -1.782
H -1.050 -3.612 0.614
H -1.279 -3.130 -1.075
H 0.099 -4.174 -0.631
H 1.495 -0.235 0.031
H -0.664 1.250 1.367
H 1.681 1.879 1.873
H 0.843 3.199 1.038
H 1.987 2.181 0.156
H -0.757 1.518 -2.502

COC(=O)N[C@@H](CC(=O)O)C(=O)O:

{"conformer": "1", "shape": "C1-O2-C3-O4 1°; O2-C3-N5-C6 165°; C3-N5-C6-C7 143°; N5-C6-C7-C8 64°; C6-C7-C8-O9 1°", "relative_energy_kj_per_mol": 0.00}
{"conformer": "2", "shape": "C1-O2-C3-O4 0°; O2-C3-N5-C6 -11°; C3-N5-C6-C7 84°; N5-C6-C7-C8 66°; C6-C7-C8-O9 19°", "relative_energy_kj_per_mol": 8.00}
{"conformer": "3", "shape": "C1-O2-C3-O4 -1°; O2-C3-N5-C6 -11°; C3-N5-C6-C7 82°; N5-C6-C7-C8 -159°; C6-C7-C8-O9 -18°; hydrogen bond O13-H···O9 1.76 Å", "relative_energy_kj_per_mol": 8.11}
{"conformer": "4", "shape": "C1-O2-C3-O4 1°; O2-C3-N5-C6 166°; C3-N5-C6-C7 170°; N5-C6-C7-C8 70°; C6-C7-C8-O9 112°", "relative_energy_kj_per_mol": 9.69}
{"conformer": "5", "shape": "C1-O2-C3-O4 -1°; O2-C3-N5-C6 180°; C3-N5-C6-C7 84°; N5-C6-C7-C8 57°; C6-C7-C8-O9 -158°", "relative_energy_kj_per_mol": 11.25}

COC(=O)N[C@@H](CO)C(=O)O:

{"conformer": "1", "shape": "C1-O2-C3-O4 2°; O2-C3-N5-C6 -177°; C3-N5-C6-C7 163°; N5-C6-C7-O8 56°; C6-C7-O8-H19 69°; hydrogen bond O8-H···O10 2.17 Å; hydrogen bond O11-H···O4 1.77 Å", "relative_energy_kj_per_mol": 0.00}
{"conformer": "2", "shape": "C1-O2-C3-O4 -2°; O2-C3-N5-C6 173°; C3-N5-C6-C7 67°; N5-C6-C7-O8 -86°; C6-C7-O8-H19 47°; hydrogen bond O8-H···O4 1.86 Å", "relative_energy_kj_per_mol": 9.99}
{"conformer": "3", "shape": "C1-O2-C3-O4 -1°; O2-C3-N5-C6 168°; C3-N5-C6-C7 80°; N5-C6-C7-O8 -172°; C6-C7-O8-H19 -177°; hydrogen bond O11-H···O8 1.80 Å", "relative_energy_kj_per_mol": 14.11}
{"conformer": "4", "shape": "C1-O2-C3-O4 0°; O2-C3-N5-C6 179°; C3-N5-C6-C7 77°; N5-C6-C7-O8 68°; C6-C7-O8-H19 -170°", "relative_energy_kj_per_mol": 16.52}
{"conformer": "5", "shape": "C1-O2-C3-O4 -1°; O2-C3-N5-C6 171°; C3-N5-C6-C7 82°; N5-C6-C7-O8 -165°; C6-C7-O8-H19 -60°", "relative_energy_kj_per_mol": 17.28}

COC(=O)N[C@@H](Cc1ccccc1)C(=O)O:

{"conformer": "1", "shape": "C1-O2-C3-O4 1°; O2-C3-N5-C6 -180°; C3-N5-C6-C7 73°; N5-C6-C7-C8 61°; C6-C7-C8-C9 92°", "relative_energy_kj_per_mol": 0.00}
{"conformer": "2", "shape": "C1-O2-C3-O4 0°; O2-C3-N5-C6 167°; C3-N5-C6-C7 160°; N5-C6-C7-C8 60°; C6-C7-C8-C9 86°", "relative_energy_kj_per_mol": 5.29}
{"conformer": "3", "shape": "C1-O2-C3-O4 -1°; O2-C3-N5-C6 5°; C3-N5-C6-C7 73°; N5-C6-C7-C8 62°; C6-C7-C8-C9 -82°", "relative_energy_kj_per_mol": 8.10}
{"conformer": "4", "shape": "C1-O2-C3-O4 1°; O2-C3-N5-C6 167°; C3-N5-C6-C7 169°; N5-C6-C7-C8 -61°; C6-C7-C8-C9 108°", "relative_energy_kj_per_mol": 9.06}

COC(=O)N[C@@H](Cl)C(=O)O:

{"conformer": "1", "shape": "C1-O2-C3-O4 0°; O2-C3-N5-C6 -171°; C3-N5-C6-Cl7 80°; N5-C6-C8-O9 -23°; C6-C8-O10-H16 177°", "relative_energy_kj_per_mol": 0.00}
{"conformer": "2", "shape": "C1-O2-C3-O4 1°; O2-C3-N5-C6 13°; C3-N5-C6-Cl7 75°; N5-C6-C8-O9 -23°; C6-C8-O10-H16 177°", "relative_energy_kj_per_mol": 5.13}
{"conformer": "3", "shape": "C1-O2-C3-O4 1°; O2-C3-N5-C6 -167°; C3-N5-C6-Cl7 83°; N5-C6-C8-O9 140°; C6-C8-O10-H16 -178°", "relative_energy_kj_per_mol": 5.90}
{"conformer": "4", "shape": "C1-O2-C3-O4 -3°; O2-C3-N5-C6 163°; C3-N5-C6-Cl7 -56°; N5-C6-C8-O9 122°; C6-C8-O10-H16 6°; hydrogen bond O10-H···O4 1.71 Å", "relative_energy_kj_per_mol": 10.15}
{"conformer": "5", "shape": "C1-O2-C3-O4 -1°; O2-C3-N5-C6 171°; C3-N5-C6-Cl7 -75°; N5-C6-C8-O9 49°; C6-C8-O10-H16 -178°", "relative_energy_kj_per_mol": 19.74}

16
COC(=O)N[C@@H](Cl)C(=O)O conformer 1, 0.00 kJ/mol
C 0.366 3.204 -0.614
O 0.814 1.857 -0.426
C -0.175 0.986 -0.187
O -1.348 1.257 -0.133
N 0.344 -0.265 0.017
C -0.515 -1.372 0.089
Cl -1.040 -1.984 -1.543
C 0.211 -2.534 0.733
O 1.407 -2.644 0.749
O -0.642 -3.414 1.262
H -0.154 3.556 0.273
H -0.301 3.262 -1.470
H 1.264 3.784 -0.788
H 1.319 -0.433 -0.172
H -1.433 -1.114 0.602
H -0.116 -4.146 1.607

16
COC(=O)N[C@@H](Cl)C(=O)O conformer 2, 5.13 kJ/mol
C -0.795 -2.876 0.141
O -0.300 -1.532 0.173
C -1.084 -0.651 -0.465
O -2.122 -0.916 -1.014
N -0.565 0.617 -0.383
C 0.743 0.902 0.040
Cl 2.018 0.505 -1.202
C 0.870 2.395 0.274
O 0.158 3.211 -0.242
O 1.872 2.675 1.111
H -0.067 -3.463 0.688
H -1.770 -2.928 0.616
H -0.876 -3.220 -0.886
H -1.025 1.315 -0.945
H 1.020 0.329 0.915
H 1.923 3.638 1.178

16
COC(=O)N[C@@H](Cl)C(=O)O conformer 3, 5.90 kJ/mol
C 2.060 -0.115 2.466
O 0.791 -0.030 1.808
C 0.870 -0.058 0.471
O 1.886 -0.157 -0.168
N -0.387 0.076 -0.071
C -0.574 -0.203 -1.439
Cl -0.805 -1.973 -1.779
C -1.801 0.488 -1.995
O -1.855 0.996 -3.077
O -2.825 0.448 -1.123
H 1.834 -0.114 3.526
H 2.678 0.739 2.203
H 2.571 -1.031 2.182
H -1.172 -0.037 0.549
H 0.303 0.092 -2.001
H -3.574 0.879 -1.552

16
COC(=O)N[C@@H](Cl)C(=O)O conformer 4, 10.15 kJ/mol
C -1.507 2.292 -1.069
O -1.536 0.893 -0.744
C -0.385 0.412 -0.281
O 0.637 1.061 -0.177
N -0.522 -0.898 0.076
C 0.590 -1.777 0.271
Cl 1.665 -1.859 -1.173
C 1.454 -1.499 1.512
O 1.592 -2.367 2.329
O 2.023 -0.310 1.615
H -1.311 2.878 -0.175
H -0.739 2.489 -1.810
H -2.491 2.511 -1.464
H -1.385 -1.327 -0.210
H 0.197 -2.776 0.409
H 1.717 0.276 0.890

COC(=O)N[C@@H](OC(C)=O)C(=O)O:

{"conformer": "1", "shape": "C1-O2-C3-O4 0°; O2-C3-N5-C6 -180°; C3-N5-C6-O7 79°; N5-C6-O7-C8 -153°; C6-O7-C8-C9 165°; hydrogen bond O13-H···O10 1.79 Å", "relative_energy_kj_per_mol": 0.00}
{"conformer": "2", "shape": "C1-O2-C3-O4 0°; O2-C3-N5-C6 176°; C3-N5-C6-O7 101°; N5-C6-O7-C8 68°; C6-O7-C8-C9 -179°", "relative_energy_kj_per_mol": 4.66}
{"conformer": "3", "shape": "C1-O2-C3-O4 0°; O2-C3-N5-C6 -178°; C3-N5-C6-O7 101°; N5-C6-O7-C8 66°; C6-O7-C8-C9 176°", "relative_energy_kj_per_mol": 6.18}
{"conformer": "4", "shape": "C1-O2-C3-O4 0°; O2-C3-N5-C6 -175°; C3-N5-C6-O7 73°; N5-C6-O7-C8 -130°; C6-O7-C8-C9 174°", "relative_energy_kj_per_mol": 10.54}
{"conformer": "5", "shape": "C1-O2-C3-O4 -1°; O2-C3-N5-C6 3°; C3-N5-C6-O7 86°; N5-C6-O7-C8 68°; C6-O7-C8-C9 -177°", "relative_energy_kj_per_mol": 12.61}